## Calculated geometry (isolated molecules, Å, at the energy minimum)

### CO[C@]1(Cc2ccccc2C)C[C@H]1C[C@H]1CCC[C@H](NN)CC1, C20H32N2O

Rotational constants (GHz): 0.350, 0.201, 0.172

55
CO[C@]1(Cc2ccccc2C)C[C@H]1C[C@H]1CCC[C@H](NN)CC1
C -2.0168 2.2266 -0.7015
H -1.9588 3.3012 -0.5963
C -2.1732 -0.5581 -0.9432
H 1.3090 1.2280 1.1618
H -2.5110 1.7211 4.6463
H 0.4429 0.4294 -0.1119
H 0.7402 3.1033 -2.8206
H 2.0826 2.4237 -0.6459
C -2.0164 1.4208 0.4311
O -1.3327 0.7673 3.3159
H -1.9344 1.8709 1.4092
C 1.8269 0.9929 -2.1975
H -1.4015 -2.5711 -0.7480
H -1.8912 -1.8671 1.3021
H 1.8437 -0.5725 -3.6425
C -2.0917 1.6469 -1.9613
C -2.2829 -2.0489 -1.1251
N 1.6995 3.2233 -3.1396
H 0.7873 -1.5105 -1.5323
H -3.1487 -2.4544 -0.6011
H -3.4118 0.8727 3.3776
H 2.1633 3.8155 -2.4654
C -2.5452 0.8193 4.0416
H 3.3276 1.1930 -0.6651
C -2.0838 0.0292 0.3311
H 2.7534 -2.5923 -0.0601
C 2.6471 -1.5618 -0.4078
H 0.9618 -0.1302 3.1281
N 2.3716 1.9634 -3.1481
H -2.2362 -0.1926 -3.0507
C -2.1708 0.2636 -2.0709
C -2.0913 -0.8329 1.5730
C 1.8643 -1.5426 -1.7243
H 1.4612 -2.4798 1.8497
C 0.3262 -0.8496 2.6260
C 1.4479 0.5978 0.2818
C 2.0348 -0.7409 0.7345
C 0.9805 -1.5734 1.4711
H -2.6507 -0.0518 4.6933
C 2.2637 -0.3932 -2.6479
H 3.6608 -1.2090 -0.6115
H 0.7244 1.0259 -2.2206
C 2.2517 1.3533 -0.7771
H -2.3843 -2.2942 -2.1802
C -0.6202 -1.5703 3.5650
H -3.0998 -0.8419 1.9998
H 3.3520 -0.3917 -2.7607
H -2.0954 2.2619 -2.8511
H 2.2599 1.5991 -4.0850
H 0.2243 -1.9028 0.7521
H 2.8389 -0.5328 1.4494
H 2.0505 -2.4765 -2.2573
H -0.5316 -1.3574 4.6203
H -0.8978 -2.5855 3.3135
C -1.1196 -0.4639 2.6761

### CO[C@]1(Cc2ccccc2C)C[C@H]1C[C@@H]1CCC[C@@H](NN)CC1, C20H32N2O

Rotational constants (GHz): 0.670, 0.085, 0.081

55
CO[C@]1(Cc2ccccc2C)C[C@H]1C[C@@H]1CCC[C@@H](NN)CC1
H -6.8311 0.5307 -2.1163
C -5.8470 1.6515 0.9226
H 4.0016 -2.8476 -0.3411
H 0.2919 -1.2827 -0.9585
H -2.2435 -0.2685 0.6812
H -0.1591 -0.7556 0.6497
C -2.5883 0.0881 -0.2894
N 5.7351 -2.9676 0.8449
C -2.7440 2.9866 -1.7687
C -6.6834 1.4128 -0.1619
C -4.5169 1.2321 0.9241
H 5.5040 -1.4586 -1.4694
H 4.6456 -4.6573 0.6599
H -2.5490 -0.7624 -0.9740
H 2.0249 0.5294 0.7560
C -4.0204 0.5481 -0.1963
C 4.6037 -2.2016 0.3209
O -2.0207 1.7841 -1.9733
H -6.2312 2.1750 1.7889
C -1.6076 1.1291 -0.8045
H 4.0899 -0.8370 1.9102
H 4.6538 0.7244 -1.5573
C 0.4147 -0.4695 -0.2347
C 5.1774 -1.0543 -0.5074
C 1.8932 -0.3816 0.1589
H -4.4806 -0.2272 -2.1335
H -3.1385 0.6502 2.4817
C 2.2352 -1.5801 1.0447
H 6.0737 -0.6935 0.0038
H 1.6175 -1.5135 1.9440
H -2.1277 3.7379 -1.2699
H 2.7500 -1.1699 -1.6601
H 0.3517 1.1937 -1.6818
H -3.6517 2.8270 -1.1865
H 1.9188 -2.4937 0.5271
C -6.1924 0.7305 -1.2674
H 2.3699 0.5348 -1.7135
H -0.7348 1.6440 1.1758
H 3.7318 -2.5161 2.2389
C 2.7880 -0.2444 -1.0751
C 3.6945 -1.7514 1.4606
C 4.2369 0.1254 -0.7465
H 6.4455 -3.0379 0.1282
C -3.6458 1.5412 2.1100
C -4.8714 0.3001 -1.2729
C -0.6870 1.8810 0.1212
H 5.1153 -4.2977 2.1816
H -2.8764 2.2694 1.8529
H 4.2336 0.7747 0.1320
H -0.4625 2.9120 -0.1077
H -3.0135 3.3493 -2.7568
C -0.1429 0.8109 -0.7992
H -4.2411 1.9521 2.9228
N 5.4202 -4.3060 1.2187
H -7.7101 1.7495 -0.1375

### CCC[C@H](O)[C@H](O)C(N)=O, C6H13NO3

Rotational constants (GHz): 2.772, 0.656, 0.555

23
CCC[C@H](O)[C@H](O)C(N)=O
H 0.2367 -1.5962 -2.0034
H -0.2803 0.3889 -2.0052
H 1.5755 -0.6811 -0.0924
H -0.6426 2.9101 -0.8838
H 0.6016 -4.0052 -1.5761
C 0.1449 1.3508 1.0264
H -1.3522 0.1317 0.0861
H -0.3798 1.3117 2.8442
C -0.2872 0.3545 -0.0495
H 1.9645 -3.0691 -0.9650
C 0.5180 -0.9280 0.0374
C -0.7596 2.5844 1.1187
O -1.2549 2.8790 2.1963
H -1.5592 4.0830 0.0290
O 0.1416 0.7211 2.2767
H 0.3999 -1.3312 1.0429
O -0.0859 1.0134 -1.3044
N -0.9230 3.3077 -0.0032
C 0.8994 -3.2621 -0.8384
C 0.0991 -1.9756 -0.9859
H 0.7558 -3.6924 0.1523
H -0.9668 -2.1884 -0.8704
H 1.1543 1.6930 0.7675

### CN(C)/C=C\C=C\[SiH3], C6H13NSi

Rotational constants (GHz): 4.697, 0.596, 0.541

21
CN(C)/C=C\C=C\[SiH3]
H -4.8624 -0.8008 -0.2206
H 3.5112 1.9895 -0.0982
C 1.3750 -0.3668 -0.8859
C 3.2017 0.9468 -0.0507
H 2.1611 -0.8662 -1.4395
H 1.4092 2.6298 0.5661
H 3.7917 0.3775 -0.7652
C 0.1756 -1.0006 -0.8514
C -2.1758 -1.4340 -0.2490
H -4.0963 -2.0982 1.6189
H -2.1424 -2.3095 -0.8929
H 0.1446 -1.9130 -1.4347
Si -3.7119 -1.0202 0.6821
N 1.7968 0.8411 -0.3878
C 0.9229 1.6693 0.4074
H -3.4684 0.2168 1.4549
H 3.4157 0.5663 0.9546
H -1.0822 0.1834 0.4878
H 0.6986 1.2306 1.3865
C -1.0553 -0.6836 -0.1582
H -0.0095 1.8419 -0.1242

### CCOC[P@](C)[C@H]1CC[C@H](/C=N/c2cnno2)C1, C12H20N3O2P

Rotational constants (GHz): 0.505, 0.241, 0.178

38
CCOC[P@](C)[C@H]1CC[C@H](/C=N/c2cnno2)C1
H -0.0304 0.3040 3.2067
H -2.1008 2.1520 1.6257
C 0.1507 1.8302 -0.8478
H 0.8713 1.1148 -1.2371
H 2.6979 -1.4503 -0.1132
H 0.5708 2.8350 -0.9340
H -1.1965 2.4333 -2.4629
H -1.2163 3.4696 0.8593
O -2.3335 -2.0470 -2.9563
C 2.4075 -1.6906 0.9167
H -0.4622 1.9691 3.6685
H -3.0154 1.4249 -0.4450
C -0.3973 -2.9776 -2.5525
N -2.3590 -3.4335 -3.3372
H -2.4981 0.2768 -2.5629
H -0.4956 0.5071 0.7159
C -2.2634 2.2068 -0.5636
H 2.2013 -3.7978 0.5609
H 3.3253 -1.7715 1.5108
C 1.6154 -2.9739 0.9669
N -0.7006 -0.5857 -2.0091
H 1.1017 1.3080 4.1347
N -1.2310 -3.9245 -3.0901
H 0.7008 -2.8734 0.3846
C -1.5117 0.3985 -2.1095
O 1.5946 -0.6521 1.4295
C -1.1027 -1.8185 -2.4807
H 1.3453 -3.2142 1.9932
H 3.0729 0.6196 2.1321
H 0.6150 -3.1866 -2.2664
H 2.6734 0.7966 0.4199
C -1.1832 1.7648 -1.5985
C -0.2418 1.5652 0.6060
C 2.2457 0.5996 1.4111
C 0.3478 1.3152 3.3480
H -2.7853 3.1056 -0.8854
P 1.0893 1.9809 1.8053
C -1.5018 2.4197 0.7566